Isomers (computed, gas phase, 298.15 K, machine-learned potential, ±0.9 kJ/mol)

C13H15F:

| isomer | ΔH relative to the lowest isomer listed (kJ/mol) |
| --- | --- |
| C=CC[C@@H]1CC[C@@H]1c1ccc(F)cc1 | 6 |
| C=CC[C@@H]1CC[C@H]1c1ccc(F)cc1 | 0 |

C5H11NO:

| isomer | ΔH relative to the lowest isomer listed (kJ/mol) |
| --- | --- |
| COC/C=C\CN | 8 |
| COC/C=C/CN | 0 |

C6H8F3N3:

| isomer | ΔH relative to the lowest isomer listed (kJ/mol) |
| --- | --- |
| [N-]=[N+]=N[C@@H]1CCC[C@@H]1C(F)(F)F | 11 |
| [N-]=[N+]=N[C@@H]1CCC[C@H]1C(F)(F)F | 0 |